# Proton affinities (calculated, gas phase, 298.15 K, ±0.02 eV)

## CC(=O)C(N)(O)CCC#N

ion formed: atom, proton affinity (eV)
CC(=O)C([NH3+])(O)CCC#N: N, 9.206
CC(=[OH+])C(N)(O)CCC#N: O, 8.681
CC(=O)C(N)([OH2+])CCC#N: O, 8.540
CC(=O)C(N)(O)CCC#[NH+]: N, 8.417

## C#CN(O)c1[nH]cnc1C(C)=O

C#CN(O)c1[nH]c[nH+]c1C(C)=O: N, 9.476
C#CN(O)c1[nH]cnc1C(C)=[OH+]: O, 9.299

## CCNc1nnsn1

CCNc1nsn[nH+]1: N, 8.970
CCNc1nns[nH+]1: N, 8.759
CC[NH2+]c1nnsn1: N, 8.688
CCNc1n[nH+]sn1: N, 8.655

## NCC(=S)OCCCO

[NH3+]CC(=S)OCCCO: N, 9.856
NCC(=[SH+])OCCCO: S, 9.448
NCC(=S)[OH+]CCCO: O, 8.633

## NC(CO)C(=O)OCC1CC1

[NH3+]C(CO)C(=O)OCC1CC1: N, 9.666
NC(CO)C(=[OH+])OCC1CC1: O, 9.306

## C[Si](C)(C)C1CN1

C[Si](C)(C)C1C[NH2+]1: N, 9.809

## OCSCB(O)O

OC[SH+]CB(O)O: S, 8.685

## COC(=O)c1cccc(C(=O)CN)c1

COC(=O)c1cccc(C(=O)C[NH3+])c1: N, 9.634
COC(=O)c1cccc(C(=[OH+])CN)c1: O, 9.417
COC(=[OH+])c1cccc(C(=O)CN)c1: O, 8.741
C[OH+]C(=O)c1cccc(C(=O)CN)c1: O, 7.782

## CC(=O)NC=CN

CC(=O)NC=C[NH3+]: N, 9.666
CC(=[OH+])NC=CN: O, 9.406